Deprotonation enthalpies of CS(=O)(=O)CNC(=O)CN (computed, isolated molecules, 298.15 K, ±2 kJ/mol)

ion formed,atom,deprotonation enthalpy (kJ/mol)
CS(=O)(=O)C[N-]C(=O)CN,N,1426
CS(=O)(=O)CNC(=O)[CH-]N,C,1507
[CH2-]S(=O)(=O)CNC(=O)CN,C,1511
CS(=O)(=O)[CH-]NC(=O)CN,C,1511